## Conformers (computed, isolated molecules, atoms numbered as in the SMILES, hydrogens last, ±0.1 kcal/mol)

### CC(=O)[C@H]1CN[C@H](CN)CCC[C@@H]1S(=O)(=O)N/C=N\O

conformer	shape	relative energy (kcal/mol)
1	C1-C2-C4-C5 95°; N6-C7-C8-N9 -63°; C7-C8-N9-H31 47°; C12-C13-S14-O15 -43°; C13-S14-N17-C18 73°	0.00
2	C1-C2-C4-C5 -53°; N6-C7-C8-N9 173°; C7-C8-N9-H31 173°; C12-C13-S14-O15 32°; C13-S14-N17-C18 83°; hydrogen bond N17-H···O3 2.28 Å	3.28
3	C1-C2-C4-C5 -70°; N6-C7-C8-N9 61°; C7-C8-N9-H31 -165°; C12-C13-S14-O15 172°; C13-S14-N17-C18 -102°	3.34
4	C1-C2-C4-C5 98°; N6-C7-C8-N9 -180°; C7-C8-N9-H31 -168°; C12-C13-S14-O15 -166°; C13-S14-N17-C18 -86°	4.05
5	C1-C2-C4-C5 -83°; N6-C7-C8-N9 58°; C7-C8-N9-H31 -168°; C12-C13-S14-O15 175°; C13-S14-N17-C18 -103°; hydrogen bond N6-H···N9 2.26 Å	4.19

### CC(=O)[C@H]1CN[C@H](N)N1

conformer	shape	relative energy (kcal/mol)
1	C1-C2-C4-C5 82°; N6-C7-N8-H18 -174°; hydrogen bond N9-H···O3 2.14 Å	0.00
2	C1-C2-C4-C5 68°; N6-C7-N8-H18 58°	1.88
3	C1-C2-C4-C5 71°; N6-C7-N8-H18 -66°; hydrogen bond N9-H···O3 2.18 Å	2.06
4	C1-C2-C4-C5 55°; N6-C7-N8-H18 -82°	2.26
5	C1-C2-C4-C5 -92°; N6-C7-N8-H18 178°	2.93

### CC(=O)[C@H]1CN[C@@H](N)N1

conformer	shape	relative energy (kcal/mol)
1	C1-C2-C4-C5 82°; N6-C7-N8-H18 178°; hydrogen bond N9-H···O3 2.16 Å	0.00
2	C1-C2-C4-C5 -145°; N6-C7-N8-H18 -55°	0.83
3	C1-C2-C4-C5 75°; N6-C7-N8-H18 179°; hydrogen bond N9-H···O3 2.12 Å	0.85
4	C1-C2-C4-C5 77°; N6-C7-N8-H18 61°	0.92
5	C1-C2-C4-C5 75°; N6-C7-N8-H18 83°; hydrogen bond N8-H···O3 2.26 Å	1.19

### CC(=O)[C@H]1CN[C@H](OC(F)(F)F)N1

conformer	shape	relative energy (kcal/mol)
1	C1-C2-C4-C5 -79°; N6-C7-O8-C9 92°; C7-O8-C9-F10 64°	0.00
2	C1-C2-C4-C5 71°; N6-C7-O8-C9 154°; C7-O8-C9-F10 -65°; hydrogen bond N13-H···O3 2.18 Å	0.02
3	C1-C2-C4-C5 176°; N6-C7-O8-C9 95°; C7-O8-C9-F10 -176°	1.73
4	C1-C2-C4-C5 -81°; N6-C7-O8-C9 94°; C7-O8-C9-F10 -177°	2.46
5	C1-C2-C4-C5 52°; N6-C7-O8-C9 92°; C7-O8-C9-F10 -53°	2.61